Geometry and vibrations (calculated, isolated molecules, Å, at the energy minimum):

CC(=O)CCOCOCC(N)=O, C7H13NO4

25
CC(=O)CCOCOCC(N)=O C7H13NO4
H 2.3334 0.6442 -1.3460
H 0.1974 1.1841 -2.5567
H 0.1925 -0.2918 3.5643
H -2.3462 0.7557 -2.5633
O 0.7871 1.0888 -0.0577
H -1.9162 0.9879 -0.8713
O -0.8100 -1.7713 -1.6565
C -2.1019 0.2337 -1.6368
H 1.2419 2.1713 1.5517
H 0.8931 -0.3847 -3.0196
H 2.6244 1.2592 0.8531
O 1.4077 0.1833 2.0138
C 0.0996 0.1385 2.5676
C 0.4151 0.1733 -2.2145
H -2.9221 -0.4053 -1.3283
C -0.8641 -0.7164 1.7585
H -0.8288 -2.3366 0.5462
C 1.3671 0.2359 -1.0368
C -0.8528 -0.5700 -1.8280
O -2.0347 -0.4089 1.6345
H -0.3313 1.1367 2.6468
H 0.6832 -1.9179 1.2470
C 1.5611 1.2327 1.0964
N -0.3188 -1.8554 1.2685
H 1.5232 -0.7669 -0.6328

Vibrational wavenumbers, cm⁻¹: 40, 52, 66, 79, 92, 135, 139, 153, 234, 275, 280, 363, 379, 444, 472, 519, 522, 536, 558, 604, 650, 686, 779, 840, 889, 934, 967, 985, 1027, 1032, 1073, 1096, 1117, 1130, 1158, 1186, 1220, 1260, 1267, 1298, 1346, 1366, 1371, 1403, 1409, 1412, 1444, 1464, 1473, 1478, 1484, 1516, 1523, 1636, 1761, 1776, 3018, 3038, 3042, 3058, 3062, 3075, 3101, 3115, 3119, 3124, 3173, 3574, 3704
Zero-point energy: 130.9 kcal/mol
Entropy at 298.15 K (vibrations below 60 cm^-1 counted as 60): 481.2 J/(mol K)
Rotational constants (GHz): 1.184, 0.811, 0.607

CC(=O)CCOCOCCF, C7H13FO3

24
CC(=O)CCOCOCCF C7H13FO3
C -1.4800 0.5189 0.4648
H -0.8706 -0.2278 2.8554
O 0.8870 0.2155 2.0414
O -0.8938 -0.7147 0.8537
H 0.0798 -1.6548 2.3116
C -2.0222 0.3279 -0.9284
H 2.1227 -1.2864 1.3420
H 3.8533 0.3918 0.5827
C -0.2185 -0.6307 2.0774
H -2.2520 -0.1446 -3.6206
H -0.5238 -0.4234 -3.9790
C 1.8933 -0.2334 1.1480
H -2.6864 -0.5367 -0.9642
H 1.5622 -0.1267 0.1122
C -1.3082 -0.5328 -3.2373
O 0.1900 0.6085 -1.7835
F 3.7007 0.3143 2.5841
C 3.1187 0.6022 1.3592
H -0.7314 1.3113 0.4737
H 2.8650 1.6610 1.3513
H -1.4609 -1.5906 -3.0183
H -2.2821 0.7809 1.1621
C -0.9253 0.1730 -1.9654
H -2.6174 1.1973 -1.2230

Vibrational wavenumbers, cm⁻¹: 27, 33, 46, 72, 94, 130, 141, 204, 235, 274, 294, 321, 380, 454, 474, 521, 604, 676, 772, 811, 863, 911, 940, 966, 1023, 1061, 1068, 1095, 1109, 1128, 1151, 1182, 1201, 1204, 1250, 1270, 1284, 1314, 1335, 1383, 1404, 1410, 1426, 1442, 1453, 1455, 1474, 1486, 1504, 1506, 1516, 1523, 1778, 3014, 3015, 3027, 3039, 3043, 3064, 3082, 3085, 3087, 3099, 3112, 3125, 3164
Zero-point energy: 126.7 kcal/mol
Entropy at 298.15 K (vibrations below 60 cm^-1 counted as 60): 473.2 J/(mol K)
Rotational constants (GHz): 1.858, 0.514, 0.432